Geometry, computed (isolated molecules, Å, at the energy minimum):

27
C9H16O2
C -2.221 0.265 0.242
H 1.222 -1.827 -0.712
H -3.106 0.306 -0.393
C 0.638 1.134 0.965
C -1.268 -1.439 -1.267
O 3.587 -0.172 0.528
C 1.175 1.028 2.368
H -0.508 -1.691 -2.005
H 1.553 1.972 2.795
H -2.227 -1.405 -1.784
C -0.796 0.969 -1.680
H -0.206 1.825 1.031
H 0.064 0.747 -2.311
H -1.312 -2.243 -0.530
H -0.656 1.962 -1.253
C 1.466 -0.823 -0.366
O 1.192 0.013 3.023
H 2.593 -1.724 1.323
C 0.241 -0.203 0.336
H -2.394 -0.486 1.015
C -0.992 -0.092 -0.597
H 1.393 1.654 0.368
H -2.126 1.235 0.729
H -1.676 1.007 -2.323
C 2.641 -0.925 0.565
H 1.766 -0.211 -1.217
H -0.044 -0.874 1.152
SMILES: CC(C)(C)C(CC=O)CC=O

35
C14H19ClO
C -1.860 -3.871 -1.181
C -2.162 1.197 1.063
H -0.221 3.165 1.230
H 2.347 3.204 -0.275
Cl -2.903 -5.246 -1.330
H -1.115 2.040 -0.570
C 1.687 2.388 -0.570
H 2.141 0.427 2.232
C -1.178 1.071 -0.068
C -0.318 -2.572 0.112
H 2.981 0.315 0.680
C -0.910 -1.876 -2.100
H -2.307 -3.145 -3.144
H 0.850 2.825 -1.116
C 0.695 -0.441 -0.778
C 1.224 1.622 0.670
H -1.247 -4.386 0.807
C 0.194 0.517 0.317
H 2.241 1.747 -1.255
C 0.612 2.611 1.665
H 1.709 -0.767 -0.544
H -1.674 0.410 -0.789
H 0.250 2.099 2.556
H 0.048 -0.068 1.229
C -0.186 -1.653 -0.931
H -3.092 1.739 0.811
H 0.743 0.083 -1.734
H 1.363 3.342 1.967
C -1.147 -3.679 -0.003
O -2.016 0.730 2.166
C -1.748 -2.979 -2.235
H -0.819 -1.179 -2.923
H 0.233 -2.422 1.032
C 2.442 0.988 1.346
H 3.140 1.764 1.661
SMILES: CC(C)(C)[C@@H](CC=O)Cc1ccc(Cl)cc1

32
C12H18OS
H 1.135 2.630 1.405
C 0.076 0.418 0.256
H 1.605 -1.580 1.486
H -1.180 -0.324 1.888
C 0.042 2.501 -1.151
C 2.162 -3.275 -1.712
H -0.178 3.772 1.120
H -0.661 0.032 -1.748
C 0.051 2.722 1.304
C -0.124 -0.194 1.647
H -2.417 1.380 -0.706
O 0.072 -2.441 2.457
C 0.323 -1.727 -1.092
C 1.068 -3.931 -1.231
H -2.346 2.933 0.118
H -0.297 3.536 -1.219
C -0.514 -0.516 -0.818
H -2.404 1.447 1.059
H -0.318 1.983 -2.039
H 1.015 -5.003 -1.126
H 1.156 0.489 0.081
H -1.500 -0.860 -0.498
H 1.133 2.502 -1.177
H -0.928 -3.355 -0.457
C 0.015 -3.040 -0.878
H -0.406 2.450 2.254
H 0.309 0.468 2.401
C -1.997 1.900 0.155
C 0.568 -1.515 1.862
H 3.095 -3.692 -2.052
C -0.469 1.868 0.146
S 1.917 -1.578 -1.736
SMILES: CC(C)(C)[C@@H](CC=O)Cc1cccs1